Conformers (calculated, gas phase, atoms numbered as in the SMILES, hydrogens last, ±0.1 kcal/mol)

CC(=O)c1cc2c([nH]1)[C@@H](Cc1ccccc1C(=O)C#N)CCC2

| conformer | shape | energy above the lowest (kcal/mol) |
| --- | --- | --- |
| 1 | C1-C2-C4-C5 0°; C7-C9-C10-C11 -160°; C9-C10-C11-C12 -101°; C15-C16-C17-O18 174° | 0.00 |
| 2 | C1-C2-C4-C5 -3°; C7-C9-C10-C11 -70°; C9-C10-C11-C12 106°; C15-C16-C17-O18 180° | 0.17 |
| 3 | C1-C2-C4-C5 -3°; C7-C9-C10-C11 -64°; C9-C10-C11-C12 99°; C15-C16-C17-O18 -174° | 0.18 |
| 4 | C1-C2-C4-C5 -4°; C7-C9-C10-C11 -66°; C9-C10-C11-C12 99°; C15-C16-C17-O18 -173° | 0.20 |

C=Cc1cccc(/C=C/CCc2ccccc2)c1

| conformer | shape | energy above the lowest (kcal/mol) |
| --- | --- | --- |
| 1 | C1-C2-C3-C4 178°; C6-C7-C8-C9 -158°; C8-C9-C10-C11 112°; C9-C10-C11-C12 58°; C10-C11-C12-C13 80° | 0.00 |
| 2 | C1-C2-C3-C4 6°; C6-C7-C8-C9 175°; C8-C9-C10-C11 117°; C9-C10-C11-C12 58°; C10-C11-C12-C13 -100° | 0.17 |
| 3 | C1-C2-C3-C4 -174°; C6-C7-C8-C9 15°; C8-C9-C10-C11 116°; C9-C10-C11-C12 59°; C10-C11-C12-C13 -103° | 0.18 |
| 4 | C1-C2-C3-C4 -1°; C6-C7-C8-C9 159°; C8-C9-C10-C11 102°; C9-C10-C11-C12 -66°; C10-C11-C12-C13 95° | 0.19 |
| 5 | C1-C2-C3-C4 -172°; C6-C7-C8-C9 6°; C8-C9-C10-C11 109°; C9-C10-C11-C12 -67°; C10-C11-C12-C13 89° | 0.30 |

C=Cc1cccc(/C=C\CCc2ccccc2)c1

| conformer | shape | energy above the lowest (kcal/mol) |
| --- | --- | --- |
| 1 | C1-C2-C3-C4 -167°; C6-C7-C8-C9 53°; C8-C9-C10-C11 98°; C9-C10-C11-C12 -67°; C10-C11-C12-C13 103° | 0.00 |
| 2 | C1-C2-C3-C4 -11°; C6-C7-C8-C9 56°; C8-C9-C10-C11 99°; C9-C10-C11-C12 -67°; C10-C11-C12-C13 105° | 0.18 |
| 3 | C1-C2-C3-C4 161°; C6-C7-C8-C9 131°; C8-C9-C10-C11 126°; C9-C10-C11-C12 -70°; C10-C11-C12-C13 -98° | 0.53 |
| 4 | C1-C2-C3-C4 15°; C6-C7-C8-C9 -129°; C8-C9-C10-C11 98°; C9-C10-C11-C12 -67°; C10-C11-C12-C13 104° | 0.84 |